# Bond lengths and angles of CC(=O)[C@@H]1CC(=O)N(C(N)=O)C1, calculated (isolated molecules, atoms numbered as in the SMILES, hydrogens last)

bond: length (Å)
- C1-C2: 1.505
- C2=O3: 1.210
- C2-C4: 1.518
- C4-C5: 1.521
- C5-C6: 1.510
- C6=O7: 1.214
- C6-N8: 1.381
- N8-C9: 1.412
- C9-N10: 1.345
- C9=O11: 1.214
- N8-C12: 1.457
- C12-C4: 1.541
- C1-H13: 1.085
- C1-H14: 1.090
- C1-H15: 1.091
- C4-H16: 1.092
- C5-H17: 1.092
- C5-H18: 1.086
- N10-H19: 1.001
- N10-H20: 1.009
- C12-H21: 1.093
- C12-H22: 1.085

angle: value (degrees)
- C1-C2-O3: 122.4
- C1-C2-C4: 116.0
- O3-C2-C4: 121.6
- C2-C4-C5: 114.7
- C2-C4-C12: 111.3
- C5-C4-C12: 103.9
- C4-C5-C6: 104.3
- C5-C6-O7: 126.6
- C5-C6-N8: 107.5
- O7-C6-N8: 125.9
- C6-N8-C9: 127.8
- C6-N8-C12: 113.1
- C9-N8-C12: 118.6
- N8-C9-N10: 114.8